# Computed conformers (isolated molecules, atoms numbered as in the SMILES, hydrogens last, ±0.4 kJ/mol)

## CCO[C@H]1C[C@@]2(O)CO[C@@H]2C[C@H]1/C=C\[C@H]1CCCNCC1

conformer: shape | ΔE (kJ/mol)
- 1: C1-C2-O3-C4 -179°; C2-O3-C4-C5 84°; C5-C6-O7-H30 -170°; C11-C12-C13-C14 -106°; C13-C14-C15-C16 132° | 0.0
- 2: C1-C2-O3-C4 -170°; C2-O3-C4-C5 168°; C5-C6-O7-H30 -171°; C11-C12-C13-C14 -77°; C13-C14-C15-C16 116°; O3 on C4 equatorial; O7 on C6 axial; C8 on C6 equatorial; O9 on C10 equatorial; C13 on C12 axial | 0.4
- 3: C1-C2-O3-C4 83°; C2-O3-C4-C5 87°; C5-C6-O7-H30 -170°; C11-C12-C13-C14 -124°; C13-C14-C15-C16 132° | 3.5
- 4: C1-C2-O3-C4 -177°; C2-O3-C4-C5 84°; C5-C6-O7-H30 -171°; C11-C12-C13-C14 -121°; C13-C14-C15-C16 155° | 6.0
- 5: C1-C2-O3-C4 -171°; C2-O3-C4-C5 167°; C5-C6-O7-H30 78°; C11-C12-C13-C14 -98°; C13-C14-C15-C16 98°; O3 on C4 equatorial; O7 on C6 axial; C8 on C6 equatorial; O9 on C10 equatorial; C13 on C12 axial | 10.9

## CCO[C@H]1C[C@]2(OC)CC[C@H]2CCO1

- 1: C1-C2-O3-C4 -179°; C2-O3-C4-C5 170°; C5-C6-O7-C8 -59° | 0.0
- 2: C1-C2-O3-C4 179°; C2-O3-C4-C5 170°; C5-C6-O7-C8 -63° | 4.9
- 3: C1-C2-O3-C4 -86°; C2-O3-C4-C5 167°; C5-C6-O7-C8 -58° | 5.3
- 4: C1-C2-O3-C4 87°; C2-O3-C4-C5 158°; C5-C6-O7-C8 -58° | 7.3
- 5: C1-C2-O3-C4 -74°; C2-O3-C4-C5 174°; C5-C6-O7-C8 -61° | 9.8